Calculated positions (Å), displacements from the relaxed shape (Å), forces (eV/Å, ±0.009) and work on the way back, half of force times distance (eV), distorted molecules. Atoms in the order of the SMILES, hydrogens last

NCC[C@H](N=O)c1ccc(N)cc1:

atom x y z dx dy dz Fx Fy Fz work
N1 2.254 0.188 2.187 0.000 0.000 0.000 0.004 -0.003 0.012 0.000
C2 0.824 -0.032 2.398 0.000 0.000 0.000 -0.004 0.016 -0.001 0.000
C3 0.034 1.203 1.998 0.000 0.000 0.000 -0.017 0.003 -0.011 0.000
C4 0.242 1.574 0.528 0.000 0.000 0.000 -0.014 -0.014 0.010 0.000
N5 -0.623 2.770 0.283 0.000 0.000 0.000 0.009 -0.003 0.003 0.000
O6 0.003 3.795 0.164 0.000 0.000 0.000 -0.006 0.003 0.002 0.000
C7 -0.177 0.487 -0.420 0.000 0.000 0.000 -0.066 -0.018 -0.011 0.000
C8 -1.510 0.082 -0.519 0.000 0.000 0.000 0.027 0.021 0.023 0.000
C9 -1.882 -0.934 -1.387 0.000 0.000 0.000 0.013 0.034 0.019 0.000
C10 -0.929 -1.575 -2.180 0.000 0.000 0.000 0.048 -0.116 -0.120 0.000
N11 -1.295 -2.639 -3.009 0.000 0.000 0.000 0.024 0.012 0.019 0.000
C12 0.404 -1.175 -2.082 0.000 0.000 0.000 1.767 -1.142 -1.404 0.000
C13 0.768 -0.152 -1.216 0.000 0.000 0.000 0.135 -0.034 -0.056 0.000
H14 2.603 0.875 2.844 0.000 0.000 0.000 -0.005 -0.003 -0.006 0.000
H15 2.770 -0.664 2.360 0.000 0.000 0.000 0.006 -0.004 -0.001 0.000
H16 0.569 -0.290 3.432 0.000 0.000 0.000 0.005 0.000 -0.007 0.000
H17 0.520 -0.869 1.769 0.000 0.000 0.000 0.001 -0.005 0.002 0.000
H18 0.332 2.052 2.618 0.000 0.000 0.000 0.006 0.004 0.007 0.000
H19 -1.029 1.029 2.179 0.000 0.000 0.000 0.008 0.000 -0.003 0.000
H20 1.278 1.860 0.356 0.000 0.000 0.000 0.014 0.005 -0.005 0.000
H21 -2.266 0.574 0.078 0.000 0.000 0.000 -0.001 -0.008 -0.007 0.000
H22 -2.920 -1.234 -1.452 0.000 0.000 0.000 -0.001 -0.009 -0.007 0.000
H23 -2.256 -2.618 -3.305 0.000 0.000 0.000 -0.026 0.004 -0.005 0.000
H24 -0.677 -2.783 -3.790 0.000 0.000 0.000 0.007 0.004 0.010 0.000
H25 1.231 -1.716 -2.746 0.075 -0.049 -0.060 -1.926 1.248 1.532 0.149
H26 1.806 0.146 -1.148 0.000 0.000 0.000 -0.005 0.003 0.004 0.000

Sum of the work: 0.149 eV. Energy above the relaxed shape: 0.166 eV

N#CC/C=C/c1ccc(F)cc1:

atom x y z dx dy dz Fx Fy Fz work
N1 1.770 1.690 3.742 -0.028 -0.002 -0.017 0.800 -2.368 -1.400 -0.003
C2 2.077 0.729 3.123 0.008 -0.034 -0.003 -1.163 3.312 1.796 0.064
C3 2.385 -0.395 2.289 -0.003 0.011 -0.021 1.148 -1.004 0.565 0.013
C4 1.501 -0.574 1.126 0.015 -0.006 0.008 -1.086 -0.203 -1.280 0.013
C5 0.475 0.251 0.820 -0.011 -0.009 0.018 0.859 -0.020 0.482 0.000
C6 -0.389 0.134 -0.340 0.016 0.006 0.018 -0.578 -0.199 -0.532 0.010
C7 -0.097 -0.684 -1.444 0.026 0.023 0.000 -1.841 0.658 -0.286 0.016
C8 -1.000 -0.795 -2.510 -0.001 0.014 0.004 0.342 0.157 0.447 -0.002
C9 -2.170 -0.037 -2.488 -0.005 0.026 0.004 1.192 -0.754 -0.081 0.013
F10 -2.974 -0.186 -3.537 0.040 -0.025 -0.010 -0.611 0.318 -0.169 0.015
C11 -2.456 0.813 -1.446 0.022 0.031 -0.001 -0.879 -0.026 -0.093 0.010
C12 -1.594 0.853 -0.364 -0.007 -0.020 0.019 0.631 0.481 0.254 0.005
H13 2.333 -1.285 2.943 0.000 0.005 -0.005 0.194 0.185 -0.323 -0.001
H14 3.436 -0.285 1.969 0.008 0.038 -0.019 -0.320 -0.190 0.113 0.006
H15 1.713 -1.470 0.500 0.015 -0.033 -0.009 -0.169 0.801 0.530 0.017
H16 0.285 1.117 1.470 0.000 0.014 0.018 0.074 -0.433 -0.198 0.005
H17 0.775 -1.251 -1.488 -0.022 0.023 -0.021 1.367 -0.742 0.029 0.024
H18 -0.793 -1.452 -3.353 -0.004 -0.005 0.007 -0.093 0.229 0.215 0.000
H19 -3.389 1.369 -1.462 0.006 0.019 0.006 0.226 0.006 0.054 -0.001
H20 -1.798 1.533 0.460 0.016 0.004 0.014 -0.093 -0.210 -0.120 0.002

Sum of the work: 0.205 eV. Energy above the relaxed shape: 0.205 eV

C=CO[C@H](O)/C=C/[C@H]1CO1:

atom x y z dx dy dz Fx Fy Fz work
C1 -1.512 3.451 -0.243 0.016 -0.017 0.023 -0.014 2.163 -2.422 0.046
C2 -1.582 2.650 0.773 0.014 -0.012 -0.019 -0.889 -0.397 2.385 0.026
O3 -1.170 1.374 0.887 0.012 0.007 -0.001 0.245 -0.676 -0.046 0.001
C4 -0.441 0.841 -0.224 0.006 -0.009 -0.021 -0.223 -0.083 1.177 0.013
O5 -1.246 0.669 -1.316 -0.001 0.018 0.014 -1.165 -1.068 -0.447 0.012
C6 0.209 -0.408 0.303 -0.003 -0.009 0.004 -0.305 0.270 -0.639 0.002
C7 0.291 -1.530 -0.414 -0.029 -0.020 0.012 0.493 0.802 0.452 0.012
C8 1.037 -2.690 0.104 0.030 0.037 0.047 -2.417 -2.287 -2.305 0.133
C9 2.469 -2.731 0.238 0.004 0.030 0.012 1.055 -1.996 -0.524 0.031
O10 1.617 -2.643 1.340 0.025 0.023 -0.014 -0.072 0.250 2.174 0.013
H11 -1.156 3.160 -1.231 0.014 0.009 0.000 -0.035 0.074 0.425 0.000
H12 -1.888 4.489 -0.151 -0.009 0.008 0.001 0.287 -0.931 0.061 0.005
H13 -2.066 2.982 1.705 -0.056 -0.005 -0.030 0.419 -0.274 -0.430 0.005
H14 0.273 1.589 -0.507 -0.024 -0.004 -0.003 0.651 0.359 -0.216 0.008
H15 -1.919 -0.011 -1.083 -0.014 -0.001 0.016 0.709 0.729 -0.272 0.008
H16 0.643 -0.333 1.280 0.016 0.025 -0.018 0.104 -0.064 0.328 0.003
H17 -0.092 -1.533 -1.426 -0.002 0.018 0.002 -0.052 -0.308 0.002 0.003
H18 0.538 -3.688 -0.161 0.026 -0.020 -0.003 0.698 1.344 0.499 0.005
H19 3.008 -3.691 0.115 0.014 0.010 -0.021 -0.414 0.637 0.126 0.001
H20 3.017 -1.874 0.034 -0.010 -0.012 0.022 0.924 1.457 -0.330 0.017

Sum of the work: 0.344 eV. Energy above the relaxed shape: 0.342 eV

NC(=O)/C=C\[C@H](C=O)CF:

atom x y z dx dy dz Fx Fy Fz work
N1 2.597 1.990 0.221 0.000 0.000 0.000 0.010 -0.008 -0.017 0.000
C2 1.588 1.139 -0.099 0.000 0.000 0.000 -0.140 -0.084 -0.033 0.000
O3 1.431 0.727 -1.239 0.000 0.000 0.000 0.041 0.013 -0.054 0.000
C4 0.724 0.756 1.045 0.000 0.000 0.000 -1.825 -1.801 -5.804 0.000
C5 -0.419 0.072 0.931 0.000 0.000 0.000 -0.043 -0.041 -0.121 0.000
C6 -1.018 -0.445 -0.340 0.000 0.000 0.000 -0.035 -0.026 0.008 0.000
C7 -2.520 -0.583 -0.239 0.000 0.000 0.000 -0.002 0.017 0.039 0.000
O8 -3.185 -0.187 0.685 0.000 0.000 0.000 0.022 -0.012 -0.035 0.000
C9 -0.416 -1.772 -0.771 0.000 0.000 0.000 0.005 0.008 0.013 0.000
F10 -0.679 -2.734 0.198 0.000 0.000 0.000 0.002 0.000 -0.004 0.000
H11 3.177 2.333 -0.522 0.000 0.000 0.000 0.003 0.002 0.007 0.000
H12 2.667 2.407 1.128 0.000 0.000 0.000 0.009 0.018 0.030 0.000
H13 1.006 1.031 1.913 -0.038 -0.038 -0.118 1.953 1.905 5.982 0.426
H14 -0.983 -0.138 1.830 0.000 0.000 0.000 0.011 0.007 0.008 0.000
H15 -0.810 0.242 -1.166 0.000 0.000 0.000 0.006 0.009 -0.009 0.000
H16 -2.994 -1.080 -1.105 0.000 0.000 0.000 -0.010 -0.003 -0.007 0.000
H17 0.659 -1.680 -0.888 0.000 0.000 0.000 0.000 0.001 0.003 0.000
H18 -0.864 -2.116 -1.704 0.000 0.000 0.000 -0.007 -0.006 -0.009 0.000

Sum of the work: 0.426 eV. Energy above the relaxed shape: 0.374 eV